Proton affinities (calculated, isolated molecules, 298.15 K, ±2 kJ/mol)

**O=CC=CCF**

| ion formed | atom | proton affinity (kJ/mol) |
| --- | --- | --- |
| [OH+]=CC=CCF | O | 810.6 |

**COC(=O)CC=NCc1ccccc1**

| ion formed | atom | proton affinity (kJ/mol) |
| --- | --- | --- |
| COC(=O)CC=[NH+]Cc1ccccc1 | N | 977.8 |

**COC(=O)c1ccc(N(C)C)c(Cl)c1**

| ion formed | atom | proton affinity (kJ/mol) |
| --- | --- | --- |
| COC(=O)c1ccc([NH+](C)C)c(Cl)c1 | N | 935.4 |
| COC(=[OH+])c1ccc(N(C)C)c(Cl)c1 | O | 879.3 |

**Sc1ccccc1S**

| ion formed | atom | proton affinity (kJ/mol) |
| --- | --- | --- |
| Sc1ccccc1[SH2+] | S | 795.8 |

**O=CC1CCCCC1C1CC1**

| ion formed | atom | proton affinity (kJ/mol) |
| --- | --- | --- |
| [OH+]=CC1CCCCC1C1CC1 | O | 824.0 |